**Computed reaction enthalpies from bond strengths (gas phase, 298.15 K, bond dissociation enthalpies in kcal/mol, machine-learned potential, ±0.5 kcal/mol)**

C=C(C1CO1)N(C)C + water, O → C=C(O)N(C)C + ethylene oxide, C1CO1
Broken: C-C in C=C(C1CO1)N(C)C 102.9, O-H in water, O 118.6
Formed: C-O in C=C(O)N(C)C 108.1, C-H in ethylene oxide, C1CO1 103.9
ΔH = 221.5 - 212.0 = 9.5 kcal/mol

CSCC(C)(C)C(C)=O + hydrogen bromide, Br → CC(=O)C(C)(C)CBr + methanethiol, CS
Broken: C-S in CSCC(C)(C)C(C)=O 72.9, Br-H in hydrogen bromide, Br 87.2
Formed: C-Br in CC(=O)C(C)(C)CBr 70.9, S-H in methanethiol, CS 86.1
ΔH = 160.1 - 157.0 = 3.1 kcal/mol

NC(=O)CC(O)CCl + hydrogen fluoride, F → OC(F)CCl + acetamide, CC(N)=O
Broken: C-C in NC(=O)CC(O)CCl 85.2, F-H in hydrogen fluoride, F 136.3
Formed: C-F in OC(F)CCl 115.5, C-H in acetamide, CC(N)=O 98.5
ΔH = 221.5 - 214.0 = 7.5 kcal/mol